## Reaction energies (computed, gas phase, 298.15 K, ±0.6 kcal/mol)

reaction	reaction enthalpy (kcal/mol)	Gibbs energy of reaction (kcal/mol)	log10 K
CC(=[N+]=[N-])S(C)=O + O -> CC(O)S(C)=O + N#N	-62.9	-61.0	44.7
CC(=[N+]=[N-])S(C)=O + ClCl -> CS(=O)C(CCl)=[N+]=[N-] + Cl	-27.7	-27.0	19.8
CC(=[N+]=[N-])S(C)=O + C -> CC + CS(=O)C=[N+]=[N-]	4.8	4.3	-3.2
CC(=[N+]=[N-])S(C)=O + ClCl -> CC(=[N+]=[N-])S(=O)CCl + Cl	-25.7	-25.1	18.4
COc1ccsc1 + O[N+](=O)[O-] -> COc1ccsc1[N+](=O)[O-] + O	-23.2	-22.0	16.1
COc1ccsc1 + ClCl -> ClCOc1ccsc1 + Cl	-30.0	-29.5	21.6
COc1ccsc1 + O[N+](=O)[O-] -> COc1cscc1[N+](=O)[O-] + O	-24.9	-23.5	17.2
COc1ccsc1 + ClCl -> COc1ccsc1Cl + Cl	-22.8	-22.7	16.6